**Bond lengths and angles (computed, isolated molecules, atoms numbered as in the SMILES, hydrogens last)**

C#C[C@H]1CNC[C@@]2(N)CCC[C@H]12:

bond: length (Å)
C1#C2: 1.206
C2-C3: 1.462
C3-C4: 1.537
C4-N5: 1.459
N5-C6: 1.463
C6-C7: 1.523
C7-N8: 1.466
C7-C9: 1.522
C9-C10: 1.548
C10-C11: 1.550
C11-C12: 1.523
C12-C3: 1.525
C12-C7: 1.536
C1-H13: 1.061
C3-H14: 1.093
C4-H15: 1.089
C4-H16: 1.100
N5-H17: 1.010
C6-H18: 1.101
C6-H19: 1.091
N8-H20: 1.014
N8-H21: 1.013
C9-H22: 1.091
C9-H23: 1.091
C10-H24: 1.089
C10-H25: 1.088
C11-H26: 1.088
C11-H27: 1.088
C12-H28: 1.097

angle: value (degrees)
C1-C2-C3: 178.2
C2-C3-C4: 110.4
C2-C3-C12: 112.0
C4-C3-C12: 107.7
C3-C4-N5: 109.9
C4-N5-C6: 112.5
N5-C6-C7: 106.9
C6-C7-N8: 111.8
C6-C7-C9: 117.4
C6-C7-C12: 108.4
N8-C7-C9: 108.5
N8-C7-C12: 109.5
C9-C7-C12: 100.5
C7-C9-C10: 104.2

O=C(/C=C\[SiH3])OCc1ccc([N+](=O)[O-])cc1:

bond: length (Å)
O1=C2: 1.211
C2-C3: 1.475
C3=C4: 1.340
C4-Si5: 1.879
C2-O6: 1.342
O6-C7: 1.443
C7-C8: 1.502
C8:C9: 1.394
C9:C10: 1.389
C10:C11: 1.385
C11-N12: 1.470
N12=O13: 1.222
N12-O14: 1.222
C11:C15: 1.386
C15:C16: 1.387
C16:C8: 1.395
C3-H17: 1.081
C4-H18: 1.085
Si5-H19: 1.471
Si5-H20: 1.471
Si5-H21: 1.480
C7-H22: 1.087
C7-H23: 1.086
C9-H24: 1.080
C10-H25: 1.078
C15-H26: 1.078
C16-H27: 1.082

angle: value (degrees)
O1-C2-C3: 124.0
O1-C2-O6: 123.9
C3-C2-O6: 112.1
C2-C3-C4: 119.7
C3-C4-Si5: 125.9
C2-O6-C7: 115.4
O6-C7-C8: 111.1
C7-C8-C9: 120.7
C7-C8-C16: 119.7
C9-C8-C16: 119.6
C8-C9-C10: 120.5
C9-C10-C11: 118.4
C10-C11-N12: 118.8
C10-C11-C15: 122.5

CP(C)[C@@H]1CC[C@@H](C(=O)CC(F)F)CC1:

bond: length (Å)
C1-P2: 1.839
P2-C3: 1.839
P2-C4: 1.852
C4-C5: 1.530
C5-C6: 1.526
C6-C7: 1.522
C7-C8: 1.509
C8=O9: 1.211
C8-C10: 1.518
C10-C11: 1.503
C11-F12: 1.360
C11-F13: 1.360
C7-C14: 1.536
C14-C15: 1.526
C15-C4: 1.530
C1-H16: 1.090
C1-H17: 1.089
C1-H18: 1.092
C3-H19: 1.090
C3-H20: 1.092
C3-H21: 1.088
C4-H22: 1.098
C5-H23: 1.090
C5-H24: 1.095
C6-H25: 1.091
C6-H26: 1.092
C7-H27: 1.097
C10-H28: 1.090
C10-H29: 1.092
C11-H30: 1.086
C14-H31: 1.092
C14-H32: 1.093
C15-H33: 1.095
C15-H34: 1.091

angle: value (degrees)
C1-P2-C3: 98.1
C1-P2-C4: 99.6
C3-P2-C4: 99.7
P2-C4-C5: 110.8
P2-C4-C15: 110.5
C5-C4-C15: 110.1
C4-C5-C6: 111.7
C5-C6-C7: 110.9
C6-C7-C8: 112.5
C6-C7-C14: 110.3
C8-C7-C14: 108.5
C7-C8-O9: 122.7
C7-C8-C10: 116.5
O9-C8-C10: 120.8